# Electron affinities of radicals, calculated (isolated molecules, 298.15 K, ±0.6 kcal/mol)

| radical | anion | electron affinity (kcal/mol) |
| --- | --- | --- |
| CC(C)C(CO)(Oc1nc(N[NH])ns1)C(N)=O | CC(C)C(CO)(Oc1nc(N[NH-])ns1)C(N)=O | 22.8 |
| CC(C)C([NH])(O)C1CC1 | CC(C)C([NH-])(O)C1CC1 | 36.4 |
| CC(C)C(F)[N]c1cn[nH]c1 | CC(C)C(F)[N-]c1cn[nH]c1 | 41.8 |
| CC(C)C(CO)(Oc1nc([N]N)ns1)C(N)=O | CC(C)C(CO)(Oc1nc([N-]N)ns1)C(N)=O | 45.6 |
| CC(C)[C](C#N)OC(=O)c1nnn(C(=O)O)c1Cl | CC(C)[C-](C#N)OC(=O)c1nnn(C(=O)O)c1Cl | 45.6 |
| CC(C)C([O])Cc1cc[nH]c1 | CC(C)C([O-])Cc1cc[nH]c1 | 47.7 |
| C[C](C(C)C)S(=O)(=O)c1c[nH]c([N+](=O)[O-])c1 | C[C-](C(C)C)S(=O)(=O)c1c[nH]c([N+](=O)[O-])c1 | 49.8 |
| CC(C)C(N)([O])C1CC1 | CC(C)C(N)([O-])C1CC1 | 52.2 |
| CC(C)C(O)CC1=C[N]C=C1 | CC(C)C(O)Cc1cc[n-]c1 | 56.8 |
| CC(C)C(F)NC1=C[N]N=C1 | CC(C)C(F)Nc1cn[n-]c1 | 57.2 |
| C[C](C)C(=O)n1cnnn1 | C[C-](C)C(=O)n1cnnn1 | 58.3 |
| CC(C)C(CO)(Oc1nc(NN)ns1)C([NH])=O | CC(C)C(CO)(Oc1nc(NN)ns1)C([NH-])=O | 82.6 |
| CC(C)C(C(N)=O)(N(C)C12CCC1CSC2)S([NH])(=O)=O | CC(C)C(C(N)=O)(N(C)C12CCC1CSC2)S([NH-])(=O)=O | 85.8 |
| CC(C)C(C([NH])=O)(N(C)C12CCC1CSC2)S(N)(=O)=O | CC(C)C(C([NH-])=O)(N(C)C12CCC1CSC2)S(N)(=O)=O | 87.5 |
| CC(C)C(C)S(=O)(=O)C1=C[N]C([N+](=O)[O-])=C1 | CC(C)C(C)S(=O)(=O)c1c[n-]c([N+](=O)[O-])c1 | 96.9 |